Molecules relaxed and distorted: computed positions (pm); atoms in the order of the SMILES, hydrogens last

CN(C)[C@@H]1[C@@H]2CCC[C@@H]21

40 zJ higher:
24
positions
C -23.7 217.2 -80.5
N -70.2 89.9 -28.4
C -212.4 95.6 0.5
C 2.4 60.3 96.0
C 137.8 -11.3 80.8
C 181.1 -73.5 -50.4
C 66.0 -165.4 -94.9
C -13.2 -198.7 32.9
C 18.0 -88.7 132.2
H -40.2 299.8 -9.4
H 82.9 211.2 -101.8
H -76.6 240.6 -172.8
H -245.5 -0.4 39.7
H -236.7 173.4 74.5
H -267.6 117.0 -91.0
H -6.9 125.3 172.3
H 214.3 23.6 148.7
H 271.8 -131.5 -32.1
H 205.1 0.7 -126.8
H 1.9 -112.5 -164.6
H 102.9 -255.4 -143.9
H 20.6 -293.3 75.5
H -119.8 -208.7 12.5
H 7.2 -109.9 237.6

Relaxed:
24
positions
C -23.7 217.2 -80.5
N -70.2 89.9 -28.4
C -212.4 95.6 0.5
C 3.2 54.6 89.4
C 137.8 -11.3 80.8
C 181.1 -73.5 -50.4
C 66.0 -165.4 -94.9
C -13.2 -198.7 32.9
C 18.0 -88.7 132.2
H -40.2 299.8 -9.4
H 82.9 211.2 -101.8
H -76.6 240.6 -172.8
H -245.5 -0.4 39.7
H -236.7 173.4 74.5
H -267.6 117.0 -91.0
H -6.9 125.3 172.3
H 214.3 23.6 148.7
H 271.8 -131.5 -32.1
H 205.1 0.7 -126.8
H 1.9 -112.5 -164.6
H 102.9 -255.4 -143.9
H 20.6 -293.3 75.5
H -119.8 -208.7 12.5
H 7.2 -109.9 237.6

N#CC[C@@H]1C=C1B(O)O

109 zJ higher:
15
positions
N -40.0 -46.5 -284.0
C -53.3 -109.9 -186.6
C -53.4 -181.3 -51.1
C 45.5 -110.5 37.1
C -3.5 -51.3 168.6
C 21.6 41.1 72.9
B 37.4 190.6 16.0
O 47.2 294.0 99.5
O 16.0 210.1 -112.3
H -159.0 -161.6 -15.5
H -38.6 -279.4 -60.6
H 145.6 -143.0 28.4
H -33.5 -61.8 271.2
H 51.8 267.4 191.5
H 12.0 143.7 -175.5

Relaxed:
15
positions
N -42.0 -49.9 -282.3
C -50.5 -110.8 -184.3
C -55.5 -174.9 -52.8
C 43.6 -105.7 40.1
C -1.0 -44.5 167.8
C 24.6 41.3 72.9
B 30.7 186.8 15.9
O 45.9 293.2 99.3
O 21.8 213.5 -115.9
H -157.1 -165.3 -14.6
H -33.6 -281.1 -63.6
H 145.1 -143.2 30.9
H -35.3 -64.2 267.7
H 53.5 267.5 191.1
H 9.7 136.7 -172.5

COCC1=C[C@@H]1c1ccco1

Relaxed:
21
positions
C -55.3 335.1 -160.4
O -140.1 236.8 -104.5
C -82.0 173.5 6.6
C 29.8 82.9 -27.7
C 109.0 23.6 -111.2
C 119.5 -23.3 31.2
C 60.7 -152.8 69.7
C -35.2 -232.1 14.5
C -49.3 -344.6 101.9
C 38.8 -325.3 202.8
O 106.8 -208.6 185.0
H -108.8 379.2 -243.9
H 38.2 291.6 -196.2
H -32.3 412.8 -87.0
H -46.9 247.3 79.8
H -160.5 114.7 54.3
H 142.6 6.1 -211.6
H 204.7 5.7 92.0
H -88.6 -212.4 -76.8
H -115.7 -428.5 90.7
H 64.4 -381.8 290.6

157 zJ higher:
21
positions
C -52.7 332.1 -155.7
O -136.7 241.9 -104.1
C -85.9 176.8 4.0
C 28.2 87.3 -30.7
C 107.0 16.9 -107.0
C 115.8 -26.7 31.2
C 53.8 -154.7 64.4
C -38.7 -236.0 18.2
C -50.2 -348.5 107.4
C 38.9 -321.8 208.9
O 108.6 -209.4 184.1
H -108.7 378.7 -242.8
H 32.7 292.8 -192.2
H -27.0 406.4 -88.5
H -43.9 245.2 78.3
H -167.4 113.1 57.7
H 140.3 6.5 -214.3
H 207.8 3.3 94.1
H -87.0 -208.7 -75.4
H -118.4 -431.2 94.3
H 70.6 -383.2 292.1